# Computed bond dissociation enthalpy by substituent (gas phase, 298.15 K, ±2 kJ/mol)

substituent: molecule; product; bond dissociation enthalpy (kJ/mol)
- mercapto: CC(C)(C)c1cccc(C(=O)NCS)c1; CC(C)(C)c1[c]ccc(C(=O)NCS)c1 + [H]; 466
- vinyl: C=CCNC(=O)c1cccc(C(C)(C)C)c1; C=CCNC(=O)c1cc[c]c(C(C)(C)C)c1 + [H]; 467
- methylthio: CSCNC(=O)c1cccc(C(C)(C)C)c1; CSCNC(=O)c1cc[c]c(C(C)(C)C)c1 + [H]; 467
- carbamoyl: CC(C)(C)c1cccc(C(=O)NCC(N)=O)c1; CC(C)(C)c1[c]ccc(C(=O)NCC(N)=O)c1 + [H]; 467
- trifluoromethyl: CC(C)(C)c1cccc(C(=O)NCC(F)(F)F)c1; CC(C)(C)c1[c]ccc(C(=O)NCC(F)(F)F)c1 + [H]; 467

- aminomethyl: CC(=O)Oc1cccnc1CN; CC(=O)Oc1cc[c]nc1CN + [H]; 451
- H: 3-acetoxypyridine, CC(=O)Oc1cccnc1; CC(=O)Oc1cc[c]nc1 + [H]; 451
- benzyl: CC(=O)Oc1cccnc1Cc1ccccc1; CC(=O)Oc1cc[c]nc1Cc1ccccc1 + [H]; 452
- chloro: CC(=O)Oc1cccnc1Cl; CC(=O)Oc1cc[c]nc1Cl + [H]; 456
- hydroxy: CC(=O)Oc1cccnc1O; CC(=O)Oc1cc[c]nc1O + [H]; 458

- amino: COC(=O)CCc1cccc(N)c1; COC(=O)CCc1c[c]cc(N)c1 + [H]; 470
- methyl: COC(=O)CCc1cccc(C)c1; COC(=O)CCc1c[c]cc(C)c1 + [H]; 470
- hydroxy: COC(=O)CCc1cccc(O)c1; COC(=O)CCc1c[c]cc(O)c1 + [H]; 471
- bromo: COC(=O)CCc1cccc(Br)c1; COC(=O)CCc1c[c]cc(Br)c1 + [H]; 471
- methylsulfonyl: COC(=O)CCc1cccc(S(C)(=O)=O)c1; COC(=O)CCc1c[c]cc(S(C)(=O)=O)c1 + [H]; 473